## Enthalpies of homolysis, calculated (isolated molecules, 298.15 K, machine-learned potential, ±0.5 kcal/mol)

### C=Cc1cocc1O

{"bond": "C-C", "radicals_formed": "vinyl radical, [CH]=C + Oc1[c]coc1", "enthalpy_of_homolysis_kcal_per_mol": 124.1}
{"bond": "C-O", "radicals_formed": "C=Cc1[c]coc1 + hydroxyl radical, [OH]", "enthalpy_of_homolysis_kcal_per_mol": 112.8}
{"bond": "C-H", "radicals_formed": "[CH]=Cc1cocc1O + hydrogen atom, [H]", "enthalpy_of_homolysis_kcal_per_mol": 109.3}
{"bond": "C-H", "radicals_formed": "C=[C]c1cocc1O + hydrogen atom, [H]", "enthalpy_of_homolysis_kcal_per_mol": 103.8}
{"bond": "C-H", "radicals_formed": "C=Cc1[c]occ1O + hydrogen atom, [H]", "enthalpy_of_homolysis_kcal_per_mol": 119.6}
{"bond": "C-H", "radicals_formed": "C=Cc1co[c]c1O + hydrogen atom, [H]", "enthalpy_of_homolysis_kcal_per_mol": 120.7}
{"bond": "O-H", "radicals_formed": "C=Cc1cocc1[O] + hydrogen atom, [H]", "enthalpy_of_homolysis_kcal_per_mol": 79.8}

### Nc1nc(Br)no1

{"bond": "C-N", "radicals_formed": "amino radical, [NH2] + Brc1n[c]on1", "enthalpy_of_homolysis_kcal_per_mol": 119.0}
{"bond": "C-Br", "radicals_formed": "Nc1n[c]no1 + bromine atom, [Br]", "enthalpy_of_homolysis_kcal_per_mol": 83.5}
{"bond": "N-H", "radicals_formed": "[NH]c1nc(Br)no1 + hydrogen atom, [H]", "enthalpy_of_homolysis_kcal_per_mol": 98.6}

### [N-]=[N+]=NC1CC(Br)CO1

{"bond": "C-N", "radicals_formed": "[N]=[N+]=[N-] + BrC1C[CH]OC1", "enthalpy_of_homolysis_kcal_per_mol": 72.5}
{"bond": "C-Br", "radicals_formed": "[N-]=[N+]=NC1C[CH]CO1 + bromine atom, [Br]", "enthalpy_of_homolysis_kcal_per_mol": 68.0}
{"bond": "C-H", "radicals_formed": "[N-]=[N+]=N[C]1CC(Br)CO1 + hydrogen atom, [H]", "enthalpy_of_homolysis_kcal_per_mol": 91.9}
{"bond": "C-H", "radicals_formed": "[N-]=[N+]=NC1[CH]C(Br)CO1 + hydrogen atom, [H]", "enthalpy_of_homolysis_kcal_per_mol": 97.6}
{"bond": "C-H", "radicals_formed": "[N-]=[N+]=NC1C[C](Br)CO1 + hydrogen atom, [H]", "enthalpy_of_homolysis_kcal_per_mol": 97.3}
{"bond": "C-H", "radicals_formed": "[N-]=[N+]=NC1CC(Br)[CH]O1 + hydrogen atom, [H]", "enthalpy_of_homolysis_kcal_per_mol": 90.5}